**Bond strengths of Cc1ccc(C=C(O)Cc2ccc(Cl)cc2)cc1, computed (gas phase, 298.15 K, ±0.7 kcal/mol)**

bond: radicals formed, bond dissociation enthalpy (kcal/mol)
O-H: Cc1ccc(C=C([O])Cc2ccc(Cl)cc2)cc1 + hydrogen atom ([H]), 76.2
C-H: Cc1ccc(C=C(O)[CH]c2ccc(Cl)cc2)cc1 + hydrogen atom ([H]), 81.6
C-C: [CH2]C(O)=Cc1ccc(C)cc1 + Clc1cc[c]cc1, 87.6
C-H: [CH2]c1ccc(C=C(O)Cc2ccc(Cl)cc2)cc1 + hydrogen atom ([H]), 88.7
C-C: Cc1ccc(C=[C]O)cc1 + [CH2]c1ccc(Cl)cc1, 90.7
C-Cl: Cc1ccc(C=C(O)Cc2cc[c]cc2)cc1 + chlorine atom ([Cl]), 97.1
C-C: methyl radical ([CH3]) + OC(=Cc1cc[c]cc1)Cc1ccc(Cl)cc1, 103.6
C-H: Cc1ccc([C]=C(O)Cc2ccc(Cl)cc2)cc1 + hydrogen atom ([H]), 105.8
C-H: Cc1c[c]c(C=C(O)Cc2ccc(Cl)cc2)cc1 + hydrogen atom ([H]), 108.5
C-O: Cc1ccc(C=[C]Cc2ccc(Cl)cc2)cc1 + hydroxyl radical ([OH]), 109.4
C-H: Cc1[c]cc(C=C(O)Cc2ccc(Cl)cc2)cc1 + hydrogen atom ([H]), 112.4
C-H: Cc1ccc(C=C(O)Cc2[c]cc(Cl)cc2)cc1 + hydrogen atom ([H]), 113.0
C-H: Cc1ccc(C=C(O)Cc2c[c]c(Cl)cc2)cc1 + hydrogen atom ([H]), 114.4
C-C: Cc1cc[c]cc1 + [CH]=C(O)Cc1ccc(Cl)cc1, 119.0